Geometry and vibrations (computed, isolated molecules, Å, at the energy minimum)

CCCOC(=S)CNC(C)=O, C7H13NO2S

24
C7H13NO2S
C -0.4667 4.3480 -1.7474
C -0.8349 3.1917 -0.8282
C 0.0990 2.0273 -1.0454
O -0.3284 0.9604 -0.1795
C 0.3522 -0.1747 -0.1923
S 1.6654 -0.4904 -1.1089
C -0.2883 -1.1279 0.7819
N 0.3780 -2.3973 0.8197
C -0.0409 -3.3624 1.6734
C 0.7340 -4.6551 1.6334
O -0.9907 -3.1906 2.4198
H 0.5544 4.6834 -1.5674
H -0.5421 4.0540 -2.7943
H -1.1292 5.1962 -1.5902
H -1.8585 2.8675 -1.0169
H -0.7823 3.5026 0.2154
H 1.1321 2.2782 -0.8028
H 0.0737 1.6675 -2.0746
H -1.3377 -1.2431 0.5020
H -0.2871 -0.6574 1.7676
H 1.1735 -2.5240 0.2158
H 1.0734 -4.8854 2.6400
H 0.0627 -5.4507 1.3180
H 1.5882 -4.6178 0.9609

Vibrational wavenumbers, cm⁻¹: 21, 38, 50, 74, 77, 84, 148, 168, 192, 238, 240, 264, 301, 421, 450, 510, 517, 580, 637, 648, 760, 768, 900, 924, 979, 983, 1004, 1023, 1062, 1069, 1154, 1190, 1191, 1242, 1249, 1270, 1277, 1317, 1324, 1338, 1382, 1410, 1423, 1434, 1481, 1488, 1499, 1502, 1510, 1511, 1524, 1550, 1740, 3042, 3042, 3049, 3058, 3059, 3074, 3088, 3106, 3122, 3129, 3144, 3149, 3602
Zero-point energy: 525.2 kJ/mol
Entropy at 298.15 K (vibrations below 60 cm^-1 counted as 60): 494.1 J/(mol K)
Rotational constants (GHz): 2.386, 0.347, 0.305

CCCOC(=S)COC(F)(F)F, C6H9F3O2S

21
C6H9F3O2S
C 0.3401 -2.4118 0.7063
C -0.8464 -1.8104 1.4456
C -0.7162 -0.3207 1.6468
O -0.6664 0.2817 0.3378
C -0.4827 1.5831 0.2591
S -0.3764 2.6438 1.4892
C -0.4525 2.0457 -1.1826
O -0.0159 1.0414 -2.0992
C 1.3135 0.9402 -2.2378
F 1.8552 2.0432 -2.7658
F 1.5683 -0.0742 -3.0415
F 1.9391 0.7300 -1.0742
H 0.2393 -3.4920 0.6243
H 0.4194 -2.0012 -0.2986
H 1.2722 -2.1992 1.2302
H -1.7733 -2.0165 0.9089
H -0.9456 -2.2608 2.4347
H -1.5583 0.1081 2.1885
H 0.2011 -0.0546 2.1739
H 0.1554 2.9430 -1.2597
H -1.4700 2.2813 -1.4859

Vibrational wavenumbers, cm⁻¹: 26, 38, 45, 57, 93, 138, 192, 217, 239, 266, 295, 331, 442, 454, 491, 511, 583, 617, 648, 677, 747, 828, 861, 902, 924, 981, 1032, 1090, 1095, 1130, 1177, 1194, 1227, 1239, 1277, 1309, 1310, 1324, 1342, 1387, 1414, 1422, 1435, 1488, 1489, 1502, 1513, 1516, 3044, 3049, 3054, 3089, 3094, 3111, 3121, 3132, 3155
Zero-point energy: 408.9 kJ/mol
Entropy at 298.15 K (vibrations below 60 cm^-1 counted as 60): 477.7 J/(mol K)
Rotational constants (GHz): 0.962, 0.595, 0.416

CCCOC(=S)Cc1ccc(OC)cc1, C12H16O2S

31
C12H16O2S
C -0.5315 -0.8656 3.3198
C -1.4490 0.3011 3.6567
C -1.2221 1.4977 2.7643
O -1.6090 1.1100 1.4347
C -1.4448 1.9793 0.4447
S -0.8736 3.5006 0.5946
C -1.8183 1.3354 -0.8667
C -0.7147 0.4085 -1.3160
C 0.3325 0.8842 -2.0932
C 1.3854 0.0555 -2.4794
C 1.3922 -1.2754 -2.0736
O 2.3647 -2.1714 -2.3907
C 3.4224 -1.7049 -3.2047
C 0.3466 -1.7667 -1.2895
C -0.6911 -0.9305 -0.9174
H 0.5142 -0.5802 3.4361
H -0.6750 -1.1887 2.2900
H -0.7229 -1.7150 3.9731
H -2.4947 -0.0007 3.5813
H -1.2855 0.6247 4.6862
H -0.1741 1.8003 2.7424
H -1.8181 2.3609 3.0582
H -1.9843 2.1188 -1.6001
H -2.7422 0.7740 -0.7240
H 0.3374 1.9216 -2.4015
H 2.1794 0.4588 -3.0879
H 3.9683 -0.8944 -2.7188
H 3.0527 -1.3627 -4.1729
H 4.0847 -2.5517 -3.3485
H 0.3672 -2.8044 -0.9892
H -1.4968 -1.3191 -0.3081

Vibrational wavenumbers, cm⁻¹: 14, 32, 42, 57, 77, 103, 146, 158, 198, 219, 230, 262, 281, 321, 355, 387, 423, 424, 455, 517, 525, 562, 641, 652, 720, 745, 775, 804, 826, 842, 860, 901, 915, 932, 952, 975, 1006, 1032, 1082, 1087, 1124, 1131, 1154, 1178, 1183, 1196, 1213, 1224, 1245, 1274, 1288, 1310, 1312, 1334, 1339, 1361, 1389, 1416, 1425, 1455, 1479, 1480, 1487, 1502, 1506, 1513, 1515, 1518, 1554, 1631, 1663, 3022, 3042, 3046, 3052, 3064, 3087, 3090, 3108, 3118, 3127, 3142, 3158, 3178, 3180, 3205, 3221
Zero-point energy: 680.5 kJ/mol
Entropy at 298.15 K (vibrations below 60 cm^-1 counted as 60): 529.5 J/(mol K)
Rotational constants (GHz): 0.797, 0.286, 0.237

CCOC(=S)CCC(C)=O, C7H12O2S

22
C7H12O2S
C 0.1233 -2.5789 3.0871
C 0.8254 -1.6144 2.1674
O -0.0505 -1.3872 1.0494
C 0.3382 -0.5446 0.1008
S 1.7614 0.2567 0.0786
C -0.7307 -0.4620 -0.9579
C -0.5050 0.6257 -1.9847
C -0.6442 2.0156 -1.3909
C 0.0553 3.1251 -2.1244
O -1.3016 2.2104 -0.3925
H 0.7583 -2.7859 3.9469
H -0.0852 -3.5175 2.5778
H -0.8151 -2.1594 3.4435
H 1.7696 -2.0075 1.7925
H 1.0270 -0.6557 2.6435
H -1.6790 -0.3044 -0.4440
H -0.7838 -1.4416 -1.4371
H 0.4697 0.5287 -2.4610
H -1.2585 0.5452 -2.7737
H 1.1315 2.9781 -2.0224
H -0.1793 3.0857 -3.1884
H -0.2270 4.0878 -1.7103

Vibrational wavenumbers, cm⁻¹: 20, 52, 75, 90, 146, 147, 162, 240, 262, 273, 318, 370, 455, 478, 507, 572, 617, 724, 766, 819, 846, 906, 943, 992, 1029, 1056, 1098, 1134, 1185, 1193, 1212, 1239, 1259, 1301, 1318, 1374, 1387, 1402, 1416, 1434, 1453, 1456, 1474, 1485, 1496, 1505, 1523, 1777, 3037, 3041, 3053, 3054, 3062, 3100, 3109, 3110, 3112, 3134, 3142, 3163
Zero-point energy: 479.1 kJ/mol
Entropy at 298.15 K (vibrations below 60 cm^-1 counted as 60): 454.4 J/(mol K)
Rotational constants (GHz): 2.311, 0.572, 0.533

CCOC(=S)CCO, C5H10O2S

18
C5H10O2S
C -0.3517 -1.6613 -2.1006
C -1.0888 -0.5581 -1.3870
O -0.3830 -0.3043 -0.1573
C -0.8463 0.6504 0.6580
S -2.1667 1.5613 0.3748
C 0.0457 0.7854 1.8581
C 1.4781 1.1628 1.4766
O 2.2176 0.0846 0.9413
H -0.3217 -2.5633 -1.4932
H -0.8635 -1.8910 -3.0333
H 0.6680 -1.3627 -2.3358
H -2.1131 -0.8326 -1.1406
H -1.1188 0.3663 -1.9617
H 0.0710 -0.1658 2.3934
H -0.3792 1.5464 2.5068
H 2.0076 1.4770 2.3732
H 1.4594 2.0104 0.7839
H 1.6853 -0.3055 0.2434

Vibrational wavenumbers, cm⁻¹: 23, 83, 115, 137, 196, 238, 280, 292, 378, 419, 465, 530, 653, 740, 818, 861, 897, 982, 1045, 1083, 1097, 1131, 1184, 1194, 1212, 1241, 1300, 1325, 1370, 1390, 1400, 1432, 1444, 1470, 1497, 1504, 1521, 1523, 3011, 3053, 3057, 3067, 3109, 3113, 3135, 3138, 3142, 3821
Zero-point energy: 395.5 kJ/mol
Entropy at 298.15 K (vibrations below 60 cm^-1 counted as 60): 403.7 J/(mol K)
Rotational constants (GHz): 1.706, 1.432, 0.822

CCOC(=S)CSC, C5H10OS2

18
C5H10OS2
C -2.3481 -1.1630 -1.7725
C -0.8611 -1.0459 -1.5623
O -0.6581 -0.7495 -0.1702
C 0.5817 -0.5601 0.2600
S 1.9405 -0.6943 -0.6383
C 0.5747 -0.1666 1.7067
S 0.2216 1.5999 1.8984
C 1.8065 2.2942 1.4021
H -2.5507 -1.3810 -2.8196
H -2.8469 -0.2329 -1.5094
H -2.7636 -1.9650 -1.1659
H -0.3297 -1.9669 -1.7990
H -0.4187 -0.2434 -2.1514
H -0.2299 -0.6855 2.2254
H 1.5309 -0.4005 2.1663
H 2.0390 2.0492 0.3690
H 1.7106 3.3724 1.5066
H 2.6014 1.9388 2.0541

Vibrational wavenumbers, cm⁻¹: 40, 77, 94, 107, 166, 180, 218, 251, 279, 332, 407, 533, 626, 721, 753, 775, 818, 854, 937, 983, 1007, 1070, 1131, 1164, 1184, 1237, 1275, 1300, 1344, 1362, 1404, 1433, 1454, 1471, 1490, 1496, 1505, 1522, 3046, 3054, 3061, 3075, 3108, 3136, 3139, 3143, 3148, 3148
Zero-point energy: 383.1 kJ/mol
Entropy at 298.15 K (vibrations below 60 cm^-1 counted as 60): 424.2 J/(mol K)
Rotational constants (GHz): 2.001, 0.870, 0.687